Geometry, computed (isolated molecules, Å, at the energy minimum)

27
C7H17FOSi
C 0.26 0.72 1.52
H -2.13 0.14 -0.96
C -0.32 0.63 0.10
H -2.53 1.82 1.23
C -0.03 -0.68 -2.66
O -2.58 1.64 0.29
H 0.43 1.99 3.25
H 0.54 -2.48 0.88
H -0.88 -2.62 -0.16
H 0.69 -3.19 -0.72
H 2.82 -0.53 0.14
F -1.50 1.72 2.82
H 0.03 -0.19 2.08
H 2.91 -1.13 -1.51
H -2.14 -0.34 0.73
Si 0.56 -0.73 -0.89
H 0.54 -1.39 -3.27
H 2.64 0.58 -1.22
H 0.10 0.31 -3.10
C -0.18 1.89 2.36
H 1.35 0.79 1.46
H -0.17 2.83 1.80
H -1.08 -0.96 -2.76
C 2.40 -0.42 -0.86
C -1.84 0.45 0.04
H -0.09 1.56 -0.43
C 0.19 -2.41 -0.15
SMILES: C[Si](C)(C)[C@@H](CO)CCF

36
C12H19NO3Si
H -0.50 0.61 -2.74
H -3.11 -1.55 0.69
H 1.14 -3.07 2.54
H -0.32 -4.02 2.79
H 0.63 -2.57 -1.96
O 2.13 4.31 -4.15
C -0.82 0.37 -0.06
H 0.78 2.34 -3.99
H 1.53 -0.67 -1.04
H -2.98 -3.12 1.49
C 0.12 -0.67 0.60
O 2.69 5.23 -2.28
C 1.36 3.35 -2.20
C 0.19 -3.36 2.09
H -0.38 -0.66 3.82
C 0.97 -1.39 -0.44
C 1.31 3.42 -0.81
Si -0.87 -1.87 1.70
C -0.07 1.43 -0.81
N 2.12 4.38 -2.93
H -2.24 -2.87 -0.10
H 0.81 -0.14 1.26
H -1.87 -1.59 3.94
H 0.41 -3.93 1.18
H 0.54 2.49 0.95
H 1.83 4.22 -0.30
C 0.59 2.45 -0.13
C -2.45 -2.40 0.86
H -1.50 -0.14 -0.73
H 1.69 -2.04 0.07
H -1.42 0.84 0.72
C -1.28 -0.96 3.28
O 0.10 -2.15 -1.27
H -1.86 -0.05 3.08
C 0.00 1.40 -2.21
C 0.72 2.36 -2.91
SMILES: C[Si](C)(C)[C@@H](CO)Cc1ccc([N+](=O)[O-])cc1

24
C6H15BrOSi
H -1.25 1.15 -0.46
H 2.22 1.55 -2.38
H -1.56 -1.30 0.02
H 2.50 1.14 1.17
O -3.50 -1.25 1.81
C -2.71 -0.15 1.42
H 3.41 0.18 0.01
H 0.48 1.74 -2.56
H -2.53 0.53 2.25
H 2.42 -0.61 1.24
H -2.99 -1.75 2.46
C 1.29 1.68 -1.83
C -0.60 0.64 0.27
C 2.47 0.24 0.56
Si 1.03 0.28 -0.62
H -3.29 0.38 0.66
H 1.78 -1.54 -2.11
H 0.74 -2.17 -0.84
H 1.35 2.64 -1.32
C 0.88 -1.34 -1.54
Br -0.36 -1.53 2.16
H 0.04 -1.33 -2.23
H -0.44 1.35 1.08
C -1.39 -0.55 0.79
SMILES: C[Si](C)(C)C[C@@H](Br)CO

36
C12H21NOSi
H 0.22 0.49 2.89
H -3.23 1.93 0.81
H 0.51 1.13 -3.68
H -3.73 -0.49 2.69
C 2.52 0.75 1.52
H -1.92 2.53 1.82
C -2.16 1.85 1.00
H -1.64 2.20 0.10
H -2.38 -1.51 3.17
C 0.14 0.05 1.89
H 0.58 2.06 -1.41
H 1.55 -2.72 -2.13
H 2.85 -0.29 1.63
Si -1.68 0.09 1.41
H 0.84 -2.38 -4.41
H 0.81 1.83 0.88
C 1.33 -1.67 -1.97
H -1.74 -2.04 0.15
H 2.53 1.21 2.51
H 1.61 -1.79 0.14
H 3.40 1.14 -0.16
H -1.56 -0.68 -0.95
N 1.02 -1.39 -4.36
O 3.45 1.49 0.74
H -3.14 -1.03 -0.23
C 1.37 -1.14 -0.69
C 0.75 0.48 -2.84
C 1.01 -0.87 -3.07
C -2.66 -0.49 2.90
H 0.45 -0.88 -5.01
C 0.79 1.01 -1.56
H 0.45 -1.00 2.00
C -2.06 -1.02 -0.04
C 1.11 0.78 0.95
C 1.09 0.21 -0.45
H -2.49 0.14 3.76
SMILES: C[Si](C)(C)C[C@@H](CO)c1ccc(N)cc1

31
C12H16O3
C 0.92 0.62 0.72
H -1.88 -1.45 -0.78
C -1.59 -0.56 -1.33
C 1.82 0.21 1.70
C 1.42 -0.63 2.74
C -0.34 -0.89 -2.14
C -0.81 -0.62 1.81
H 1.92 -1.23 4.74
H -2.41 -0.32 -2.01
H 3.22 -0.38 3.90
H -1.84 -0.94 1.86
O 1.04 -0.25 -3.95
C -0.41 0.21 0.75
O -2.18 2.34 -1.82
C -1.14 1.93 -0.96
H 2.84 -2.05 3.49
H -2.05 1.88 -2.65
H -1.05 2.69 -0.18
O -0.96 0.73 -3.84
C -0.15 -0.04 -3.37
H 2.85 0.54 1.65
C 2.40 -1.10 3.78
H 1.06 0.30 -4.74
H -0.18 1.92 -1.50
C -1.42 0.58 -0.31
H -0.25 -1.67 3.59
H -2.39 0.69 0.18
C 0.09 -1.03 2.78
H -0.38 -1.92 -2.51
H 0.57 -0.82 -1.54
H 1.27 1.27 -0.07
SMILES: Cc1ccc([C@@H](CO)CCC(=O)O)cc1